Geometry of C#C[C@H]1[C@H]2CC[C@@](CCO)(OCC(N)=O)C[C@H]2C[C@H]1Cl, C15H22ClNO3 (computed, gas phase, Å, at the energy minimum)

Rotational constants (GHz): 0.418, 0.201, 0.158

42
C#C[C@H]1[C@H]2CC[C@@](CCO)(OCC(N)=O)C[C@H]2C[C@H]1Cl C15H22ClNO3
C -3.5663 -1.5674 -1.1321
H -0.9251 1.7414 -0.7567
C -0.9412 -0.5945 3.2691
H 2.0876 0.3580 3.3694
H 2.3204 -1.3825 1.2872
H 2.5182 -2.3668 -3.1093
H 0.8440 -2.1458 -0.5783
C -0.4064 1.0241 -0.1153
C 0.3988 2.7019 1.6125
C 1.9088 -0.6723 0.5669
C 1.3037 0.7339 2.7102
H -2.2873 -0.8748 0.3944
H -0.0557 -1.5021 0.7961
C 1.1393 2.2528 2.8710
H -1.8298 -2.4329 -0.2984
C 1.7587 0.6942 1.2351
H 0.2801 -1.7640 -3.1058
H 1.2721 -0.6684 -4.0837
C 1.0919 -1.0342 -3.0699
H -4.6434 -1.0574 -2.7780
H 1.3816 2.2015 -0.2702
C 0.0719 0.0015 2.9991
H 2.1346 2.6901 2.9100
C -0.0855 -0.2318 -0.9221
C 0.8198 1.6931 0.5143
H 2.7530 1.1503 1.2530
O 2.2831 -1.6246 -2.5509
O -4.4331 -2.1622 -0.5203
C 0.7022 0.1303 -2.1813
H -2.9759 -0.5240 -2.7808
C 0.6180 -1.2391 -0.0178
Cl 0.3397 2.7642 4.3746
C -2.1762 -1.4266 -0.5417
H 1.6094 0.6757 -1.9198
H 0.0721 0.8122 -2.7568
H -1.0947 0.7501 0.6850
H -1.8338 -1.1193 3.5072
N -3.7442 -0.9928 -2.3396
O -1.3128 -0.7782 -1.4503
H 2.6428 -0.5895 -0.2350
H -0.6743 2.6408 1.7937
H 0.6337 3.7351 1.3652